**Calculated enthalpies of isomers (gas phase, 298.15 K)**

C9H10N2O (±2 kJ/mol)

isomer	ΔH relative to the lowest isomer listed (kJ/mol)
C[C@H]1NC(=O)[C@@H]1c1ccncc1	0.0
CC(=O)Nc1cncc2c1CC2	38.9
CC#Cc1cc(CC(C)=O)[nH]n1	155.5

C11H13N7O4S (±4 kJ/mol)

isomer	ΔH relative to the lowest isomer listed (kJ/mol)
CCOc1c(OC)nc2nc[nH]c2c1NS(=O)(=O)c1cn[nH]n1	0.0
O=C(Nc1nnno1)[C@H]1CNC[C@@H]1S(=O)(=O)Nc1ccccn1	30.0
CC(=O)n1c(C#Cc2ncn[nH]2)nc(COCN)c1S(N)(=O)=O	85.7
C#CC[C@](CC(=O)Nc1cnno1)(CS(N)(=O)=O)c1nc[nH]n1	151.4
CC/C=C/c1ncc(CS(=O)(=O)Nc2nnn[nH]2)cc1[N+](=O)[O-]	299.5

C9H18N2OSSi (±3 kJ/mol)

isomer	ΔH relative to the lowest isomer listed (kJ/mol)
COCN(C[Si](C)(C)C)c1ccns1	0.0
CC(C)(C)C[Si](C)(C)c1nnoc1S	48.9

C10H7F3N2O2 (±1.1 kJ/mol)

isomer	ΔH relative to the lowest isomer listed (kJ/mol)
O=C1NC(=O)[C@H](c2ccncc2)[C@H]1C(F)(F)F	0.0
O=C1NC(=O)[C@H](C(F)(F)F)[C@@H]1c1ccncc1	12.3

C15H22F3N3O2 (±4 kJ/mol)

isomer	ΔH relative to the lowest isomer listed (kJ/mol)
CC(=O)N(C(F)(F)F)[C@]1(COc2cc[nH]c2)CCCN1C(C)C	0.0
C[C@H](c1ccc(C(F)(F)F)nc1)[C@@]1(NO)CCN[C@@H](CCO)C1	57.5
FC(F)(F)O[C@H]1C[C@H]2NCO[C@H]2N1C#C[C@@H]1CCCCCNC1	161.7

C9H13BN2O7S3 (±1.3 kJ/mol)

isomer	ΔH relative to the lowest isomer listed (kJ/mol)
COB(O)[C@]1(S(=O)(=O)c2cccs2)C[C@]1(C(N)=O)S(N)(=O)=O	0.0
COB(O)[C@]1(S(=O)(=O)c2cccs2)C[C@@]1(C(N)=O)S(N)(=O)=O	30.6

C14H15NO2 (±3 kJ/mol)

isomer	ΔH relative to the lowest isomer listed (kJ/mol)
CC(C)COC(=O)/C=C/c1ccc(C#N)cc1	0.0
C=C(C)CC(=O)C[C@H](O)c1ccc(C#N)cc1	44.7
C#CCCC(OC)(OC)c1ccc(C#N)cc1	231.4
O=[N+]([O-])c1ccc(C=C=CCC2CCC2)cc1	446.6

C7H9NO2S (±0.9 kJ/mol)

isomer	ΔH relative to the lowest isomer listed (kJ/mol)
CS[C@H]1COC(=O)[C@@H]1CC#N	0.0
CS[C@H]1COC(=O)[C@H]1CC#N	1.6